## Calculated bonds broken and formed (isolated molecules, 298.15 K, bond dissociation enthalpies in kcal/mol, machine-learned potential, ±0.5 kcal/mol)

CCc1cocc1CC + OO -> CCO + CCc1cocc1O; broken C-C in CCc1cocc1CC 108.9, O-O in OO 50.1; formed C-O in CCO 93.9, C-O in CCc1cocc1O 113.2; ΔH 159.0 - 207.1 = -48.1 kcal/mol

COP(=O)(CCCC[N+](=O)[O-])OC + OO -> COP(=O)(CCCO)OC + O=[N+]([O-])CO; broken C-C in COP(=O)(CCCC[N+](=O)[O-])OC 93.0, O-O in OO 50.1; formed C-O in COP(=O)(CCCO)OC 97.7, C-O in O=[N+]([O-])CO 96.5; ΔH 143.1 - 194.2 = -51.1 kcal/mol

CC(C)(C)c1ncccn1 + F -> CC(C)(C)c1ncc(F)cn1 + [H][H]; broken C-H in CC(C)(C)c1ncccn1 114.2, F-H in F 136.3; formed C-F in CC(C)(C)c1ncc(F)cn1 124.7, H-H in [H][H] 104.1; ΔH 250.5 - 228.8 = 21.7 kcal/mol